**Calculated conformers (isolated molecules, atoms numbered as in the SMILES, hydrogens last, machine-learned potential, ±0.004 eV)**

**CS[C@H](CC=O)Cc1ccc([N+](=O)[O-])cc1**

conformer: shape | ΔE (eV)
1: C1-S2-C3-C4 -144°; S2-C3-C4-C5 164°; C3-C4-C5-O6 -5°; S2-C3-C7-C8 -66°; C3-C7-C8-C9 101° | 0.000
2: C1-S2-C3-C4 -78°; S2-C3-C4-C5 166°; C3-C4-C5-O6 -3°; S2-C3-C7-C8 -76°; C3-C7-C8-C9 103° | 0.017
3: C1-S2-C3-C4 -164°; S2-C3-C4-C5 171°; C3-C4-C5-O6 -4°; S2-C3-C7-C8 76°; C3-C7-C8-C9 -79° | 0.017
4: C1-S2-C3-C4 -135°; S2-C3-C4-C5 75°; C3-C4-C5-O6 14°; S2-C3-C7-C8 -63°; C3-C7-C8-C9 -80° | 0.026
5: C1-S2-C3-C4 -74°; S2-C3-C4-C5 170°; C3-C4-C5-O6 -3°; S2-C3-C7-C8 73°; C3-C7-C8-C9 -81° | 0.038

**CS[C@H](CC=O)Cc1cccs1**

1: C1-S2-C3-C4 -167°; S2-C3-C4-C5 172°; C3-C4-C5-O6 -9°; S2-C3-C7-C8 73°; C3-C7-C8-C9 -76° | 0.000
2: C1-S2-C3-C4 -147°; S2-C3-C4-C5 164°; C3-C4-C5-O6 -5°; S2-C3-C7-C8 -64°; C3-C7-C8-C9 -76° | 0.008
3: C1-S2-C3-C4 -164°; S2-C3-C4-C5 64°; C3-C4-C5-O6 -145°; S2-C3-C7-C8 -176°; C3-C7-C8-C9 -109° | 0.024
4: C1-S2-C3-C4 43°; S2-C3-C4-C5 162°; C3-C4-C5-O6 -5°; S2-C3-C7-C8 59°; C3-C7-C8-C9 -95° | 0.030
5: C1-S2-C3-C4 67°; S2-C3-C4-C5 159°; C3-C4-C5-O6 -4°; S2-C3-C7-C8 -60°; C3-C7-C8-C9 -72° | 0.055

**CSC[C@H](C)CC=O**

1: C1-S2-C3-C4 68°; S2-C3-C4-C5 -173°; C3-C4-C6-C7 -164°; C4-C6-C7-O8 8° | 0.000
2: C1-S2-C3-C4 178°; S2-C3-C4-C5 -172°; C3-C4-C6-C7 -167°; C4-C6-C7-O8 6° | 0.044
3: C1-S2-C3-C4 -64°; S2-C3-C4-C5 -59°; C3-C4-C6-C7 -164°; C4-C6-C7-O8 8° | 0.045
4: C1-S2-C3-C4 69°; S2-C3-C4-C5 -178°; C3-C4-C6-C7 61°; C4-C6-C7-O8 -2° | 0.046
5: C1-S2-C3-C4 -177°; S2-C3-C4-C5 -178°; C3-C4-C6-C7 58°; C4-C6-C7-O8 4° | 0.063